**Conformers (calculated, isolated molecules, atoms numbered as in the SMILES, hydrogens last, machine-learned potential, ±0.4 kJ/mol)**

CC(C)(C)C[C@H](Cl)C=O:

conformer	shape	energy above the lowest (kJ/mol)
1	C1-C2-C5-C6 -60°; C2-C5-C6-Cl7 -165°; C5-C6-C8-O9 -125°	0.0
2	C1-C2-C5-C6 177°; C2-C5-C6-Cl7 -89°; C5-C6-C8-O9 -22°	1.3
3	C1-C2-C5-C6 -54°; C2-C5-C6-Cl7 -150°; C5-C6-C8-O9 4°	1.7
4	C1-C2-C5-C6 -84°; C2-C5-C6-Cl7 56°; C5-C6-C8-O9 -51°	8.1
5	C1-C2-C5-C6 -65°; C2-C5-C6-Cl7 -86°; C5-C6-C8-O9 117°	9.1

CC(C)[C@H](C=O)CCCl:

conformer	shape	energy above the lowest (kJ/mol)
1	C1-C2-C4-C5 -163°; C2-C4-C5-O6 -121°; C2-C4-C7-C8 -165°; C4-C7-C8-Cl9 65°	0.0
2	C1-C2-C4-C5 61°; C2-C4-C5-O6 -115°; C2-C4-C7-C8 -167°; C4-C7-C8-Cl9 64°	3.4
3	C1-C2-C4-C5 -164°; C2-C4-C5-O6 -123°; C2-C4-C7-C8 -165°; C4-C7-C8-Cl9 176°	4.7
4	C1-C2-C4-C5 -177°; C2-C4-C5-O6 -95°; C2-C4-C7-C8 177°; C4-C7-C8-Cl9 59°	6.1
5	C1-C2-C4-C5 66°; C2-C4-C5-O6 -116°; C2-C4-C7-C8 -52°; C4-C7-C8-Cl9 -58°	6.5

CC(C)[C@H](C=O)CCF:

conformer	shape	energy above the lowest (kJ/mol)
1	C1-C2-C4-C5 71°; C2-C4-C5-O6 -120°; C2-C4-C7-C8 -164°; C4-C7-C8-F9 62°	0.0
2	C1-C2-C4-C5 -64°; C2-C4-C5-O6 -116°; C2-C4-C7-C8 -163°; C4-C7-C8-F9 62°	3.2
3	C1-C2-C4-C5 71°; C2-C4-C5-O6 -125°; C2-C4-C7-C8 -162°; C4-C7-C8-F9 176°	5.1
4	C1-C2-C4-C5 -176°; C2-C4-C5-O6 -97°; C2-C4-C7-C8 -176°; C4-C7-C8-F9 60°	6.2
5	C1-C2-C4-C5 -59°; C2-C4-C5-O6 -116°; C2-C4-C7-C8 -55°; C4-C7-C8-F9 -55°	7.2